Acidities, computed (isolated molecules, 298.15 K, ±0.5 kcal/mol)

O=CC1COCOC1

ion formed	atom	deprotonation enthalpy (kcal/mol)
O=C[C-]1COCOC1	C	353.8

Cc1ccc(C(C=O)C[N+](=O)[O-])cc1

ion formed	atom	deprotonation enthalpy (kcal/mol)
Cc1ccc([C-](C=O)C[N+](=O)[O-])cc1	C	335.1
Cc1ccc(C(C=O)[CH-][N+](=O)[O-])cc1	C	345.2

NC(=O)CS(=O)(=O)NC[N+](=O)[O-]

ion formed	atom	deprotonation enthalpy (kcal/mol)
NC(=O)CS(=O)(=O)[N-]C[N+](=O)[O-]	N	320.0
NC(=O)CS(=O)(=O)N[CH-][N+](=O)[O-]	C	328.2
[NH-]C(=O)CS(=O)(=O)NC[N+](=O)[O-]	N	332.1
NC(=O)[CH-]S(=O)(=O)NC[N+](=O)[O-]	C	334.4